Distorted molecules: calculated positions (Å), relaxed positions (Å), forces (eV/Å, ±0.009) and work on the way back, half of force times distance (eV); atoms in the order of the SMILES, hydrogens last

C#Cc1ccc(C)cc1:

atom x y z x0 y0 z0 Fx Fy Fz work
C1 0.241 1.973 -3.589 0.235 1.983 -3.570 -0.252 -1.087 1.973 0.014
C2 0.123 1.401 -2.534 0.160 1.394 -2.518 0.402 -0.010 0.092 0.008
C3 0.078 0.716 -1.285 0.079 0.698 -1.271 -0.105 -0.645 0.810 0.011
C4 1.266 0.403 -0.549 1.238 0.408 -0.545 -1.463 0.514 -0.916 0.020
C5 1.178 -0.274 0.647 1.154 -0.267 0.664 -0.229 0.165 0.658 0.009
C6 -0.063 -0.631 1.201 -0.076 -0.671 1.182 -0.083 -0.107 -1.113 0.013
C7 -0.144 -1.327 2.516 -0.162 -1.368 2.509 -0.022 -1.630 -0.234 0.034
C8 -1.217 -0.377 0.435 -1.228 -0.381 0.449 -0.426 -0.179 0.763 0.008
C9 -1.178 0.297 -0.775 -1.158 0.293 -0.761 1.215 0.147 -0.140 0.011
H10 0.300 2.495 -4.450 0.302 2.501 -4.493 0.154 1.208 -2.115 0.049
H11 2.206 0.743 -0.934 2.198 0.713 -0.937 0.312 -0.019 -0.130 -0.001
H12 2.086 -0.458 1.211 2.060 -0.489 1.214 -0.074 -0.109 -0.040 0.003
H13 -0.991 -2.048 2.560 -1.016 -2.042 2.544 0.433 0.568 -0.149 -0.003
H14 -0.282 -0.634 3.314 -0.278 -0.645 3.317 0.023 0.512 0.677 -0.002
H15 0.766 -1.935 2.697 0.740 -1.944 2.708 -0.419 0.521 0.005 0.003
H16 -2.192 -0.703 0.825 -2.192 -0.692 0.831 0.514 0.155 -0.156 0.000
H17 -2.079 0.498 -1.336 -2.057 0.510 -1.320 0.020 -0.005 0.011 0.000

Sum of the work: 0.180 eV. Energy above the relaxed shape: 0.180 eV

O=C(CCl)OO:

atom x y z x0 y0 z0 Fx Fy Fz work
O1 0.662 1.094 0.453 0.722 1.213 0.509 7.942 16.162 7.576 1.412
C2 0.214 0.228 0.043 0.214 0.228 0.043 -7.829 -14.140 -6.802 0.000
C3 -1.230 0.058 -0.339 -1.230 0.058 -0.339 -0.370 -0.466 -0.294 0.000
Cl4 -2.197 -0.163 1.131 -2.197 -0.163 1.131 0.001 0.015 0.022 0.000
O5 0.895 -0.901 -0.211 0.895 -0.901 -0.211 0.268 -1.592 -0.523 0.000
O6 2.271 -0.752 0.170 2.271 -0.752 0.170 -0.071 0.208 0.056 0.000
H7 -1.571 0.960 -0.836 -1.571 0.960 -0.836 0.019 -0.007 0.006 0.000
H8 -1.368 -0.812 -0.971 -1.368 -0.812 -0.971 -0.090 0.012 -0.009 0.000
H9 2.263 0.169 0.505 2.263 0.169 0.505 0.133 -0.192 -0.032 0.000

Sum of the work: 1.412 eV. Energy above the relaxed shape: 1.197 eV

CC#C[C@@H](O)/C=C/c1ccc(F)cc1:

atom x y z x0 y0 z0 Fx Fy Fz work
C1 3.293 -2.828 1.342 3.284 -3.021 1.378 -17.207 -7.361 10.905 0.984
C2 1.805 -2.795 0.793 1.994 -2.839 0.719 5.047 0.903 0.597 0.435
C3 0.971 -2.601 -0.060 0.934 -2.703 0.159 -1.118 -1.352 0.252 0.117
C4 -0.383 -2.660 -0.646 -0.366 -2.561 -0.504 0.256 9.919 14.329 1.511
O5 -1.321 -3.273 0.150 -1.379 -3.321 0.153 -0.084 -4.883 -5.490 0.111
C6 -0.898 -1.117 -0.495 -0.812 -1.132 -0.656 3.097 -0.969 -3.092 0.389
C7 -0.022 -0.094 -0.099 -0.156 -0.067 -0.187 -11.925 1.514 -5.234 1.050
C8 -0.493 1.437 -0.319 -0.592 1.329 -0.309 -4.100 -3.356 -0.916 0.380
C9 -0.070 2.324 0.610 -0.026 2.292 0.529 1.865 2.584 -1.442 0.058
C10 -0.293 3.741 0.365 -0.416 3.625 0.469 -4.071 0.675 0.946 0.260
C11 -1.494 4.062 -0.460 -1.378 3.986 -0.455 3.243 -0.194 0.208 0.196
F12 -1.774 5.426 -0.600 -1.760 5.270 -0.531 -0.027 -2.277 -0.005 0.177
C13 -2.052 3.057 -1.365 -1.955 3.067 -1.315 -2.661 4.065 -1.574 -0.148
C14 -1.698 1.775 -1.242 -1.554 1.741 -1.238 4.428 -2.124 1.359 0.358
H15 3.990 -2.740 0.898 4.093 -2.699 0.727 14.924 2.907 -11.820 1.839
H16 3.487 -2.380 2.280 3.335 -2.442 2.298 -0.643 0.762 1.008 0.034
H17 3.451 -4.054 1.626 3.442 -4.069 1.626 -0.601 3.026 -0.464 -0.020
H18 -0.347 -3.078 -1.421 -0.300 -3.013 -1.495 -0.210 -5.456 -11.817 0.255
H19 -1.564 -3.049 0.961 -1.460 -2.970 1.044 -0.492 2.452 5.061 0.281
H20 -1.769 -1.189 -1.235 -1.766 -1.026 -1.160 0.687 1.658 1.835 0.205
H21 0.848 0.037 0.199 0.777 -0.231 0.341 7.993 -0.771 3.125 0.041
H22 0.796 2.010 1.186 0.726 1.992 1.247 -0.289 0.252 0.491 0.023
H23 0.007 4.547 1.131 0.013 4.374 1.118 -0.162 -1.361 -1.577 0.127
H24 -2.868 3.413 -2.273 -2.689 3.395 -2.034 2.389 -0.950 2.972 0.578
H25 -1.936 1.005 -1.977 -1.984 1.022 -1.922 -0.342 0.335 0.345 0.021

Sum of the work: 9.262 eV. Energy above the relaxed shape: 9.179 eV

C=C(C)C/C=C\C(=O)OC:

atom x y z x0 y0 z0 Fx Fy Fz work
C1 0.762 -2.460 -2.273 0.761 -2.425 -2.455 6.061 -0.493 -7.851 0.703
C2 0.449 -1.600 -1.441 0.254 -1.598 -1.540 -4.349 4.184 4.824 0.189
C3 -0.580 -1.972 -0.344 -0.725 -2.049 -0.497 -6.915 -2.501 -10.315 1.387
C4 0.643 -0.130 -1.528 0.646 -0.139 -1.496 3.097 2.356 -0.157 -0.008
C5 1.532 0.216 -0.241 1.493 0.147 -0.292 -4.405 2.469 -0.475 0.013
C6 1.129 0.968 0.876 1.150 0.792 0.830 4.208 -6.391 -3.685 0.691
C7 -0.230 1.115 1.085 -0.181 1.370 1.103 -2.733 5.259 -0.290 0.601
O8 -1.265 1.096 0.353 -1.190 1.223 0.454 3.582 -0.462 3.686 0.291
O9 0.060 2.068 2.242 -0.139 2.111 2.226 -6.593 -0.160 -1.595 0.665
C10 -1.423 2.711 2.473 -1.388 2.711 2.584 1.723 -5.352 0.176 0.040
H11 1.579 -2.157 -3.231 1.461 -2.076 -3.203 -2.516 -0.709 2.763 0.158
H12 0.522 -3.432 -2.315 0.479 -3.468 -2.485 -0.948 -3.235 0.296 0.053
H13 -1.767 -1.410 -0.585 -1.645 -1.468 -0.564 3.980 -1.195 1.164 0.290
H14 -1.061 -3.238 -0.712 -0.959 -3.105 -0.610 1.735 3.517 1.378 0.393
H15 -0.314 -2.032 0.558 -0.325 -1.884 0.505 1.935 -0.015 7.155 -0.201
H16 -0.284 0.467 -1.505 -0.248 0.478 -1.482 0.358 -0.711 0.058 0.003
H17 1.267 0.265 -2.505 1.228 0.096 -2.388 -1.351 -1.337 2.298 0.274
H18 2.487 -0.092 -0.345 2.507 -0.236 -0.341 3.131 -0.872 -0.150 0.094
H19 1.869 0.830 1.687 1.881 0.932 1.614 -0.902 1.033 -0.226 0.056
H20 -1.199 3.182 3.315 -1.196 3.259 3.499 0.586 2.762 3.324 0.413
H21 -2.016 1.802 2.816 -2.141 1.945 2.743 0.413 1.296 -0.999 0.103
H22 -1.854 3.265 1.700 -1.725 3.381 1.797 -0.095 0.556 -1.381 -0.041

Sum of the work: 6.167 eV. Energy above the relaxed shape: 6.911 eV